# Bond dissociation enthalpy by substituent (calculated, gas phase, 298.15 K, from a machine-learned potential, ±2 kJ/mol)

substituent: molecule, product, bond dissociation enthalpy (kJ/mol)
- methoxycarbonyl: COC(=O)CCCCC[N+](=O)[O-], COC(=O)CCCC[CH][N+](=O)[O-] + [H], 404
- methylsulfonyl: CS(=O)(=O)CCCCC[N+](=O)[O-], CS(=O)(=O)CCCC[CH][N+](=O)[O-] + [H], 400
- aminomethyl: NCCCCCC[N+](=O)[O-], NCCCCC[CH][N+](=O)[O-] + [H], 403
- methoxy: COCCCCC[N+](=O)[O-], COCCCC[CH][N+](=O)[O-] + [H], 405
- methylthio: CSCCCCC[N+](=O)[O-], CSCCCC[CH][N+](=O)[O-] + [H], 404
- methyl: CCCCCC[N+](=O)[O-], CCCCC[CH][N+](=O)[O-] + [H], 403
- acetyl: CC(=O)CCCCC[N+](=O)[O-], CC(=O)CCCC[CH][N+](=O)[O-] + [H], 405
- ethynyl: C#CCCCCC[N+](=O)[O-], C#CCCCC[CH][N+](=O)[O-] + [H], 404
- carboxy: O=C(O)CCCCC[N+](=O)[O-], O=C(O)CCCC[CH][N+](=O)[O-] + [H], 404
- tert-butyl: CC(C)(C)CCCCC[N+](=O)[O-], CC(C)(C)CCCC[CH][N+](=O)[O-] + [H], 404
- hydroxy: O=[N+]([O-])CCCCCO, O=[N+]([O-])[CH]CCCCO + [H], 405
- cyano: N#CCCCCC[N+](=O)[O-], N#CCCCC[CH][N+](=O)[O-] + [H], 406
- fluoro: O=[N+]([O-])CCCCCF, O=[N+]([O-])[CH]CCCCF + [H], 405
- carbamoyl: NC(=O)CCCCC[N+](=O)[O-], NC(=O)CCCC[CH][N+](=O)[O-] + [H], 404
- vinyl: C=CCCCCC[N+](=O)[O-], C=CCCCC[CH][N+](=O)[O-] + [H], 404
- cyclopropyl: O=[N+]([O-])CCCCCC1CC1, O=[N+]([O-])[CH]CCCCC1CC1 + [H], 404
- amino: NCCCCC[N+](=O)[O-], NCCCC[CH][N+](=O)[O-] + [H], 406
- hydroxymethyl: O=[N+]([O-])CCCCCCO, O=[N+]([O-])[CH]CCCCCO + [H], 404
- chloro: O=[N+]([O-])CCCCCCl, O=[N+]([O-])[CH]CCCCCl + [H], 403
- mercapto: O=[N+]([O-])CCCCCS, O=[N+]([O-])[CH]CCCCS + [H], 404
- nitro: O=[N+]([O-])CCCCC[N+](=O)[O-], O=[N+]([O-])[CH]CCCC[N+](=O)[O-] + [H], 402
- bromo: O=[N+]([O-])CCCCCBr, O=[N+]([O-])[CH]CCCCBr + [H], 404
- trifluoromethyl: O=[N+]([O-])CCCCCC(F)(F)F, O=[N+]([O-])[CH]CCCCC(F)(F)F + [H], 406
- formyl: O=CCCCCC[N+](=O)[O-], O=CCCCC[CH][N+](=O)[O-] + [H], 405
- dimethylamino: CN(C)CCCCC[N+](=O)[O-], CN(C)CCCC[CH][N+](=O)[O-] + [H], 403
- ethyl: CCCCCCC[N+](=O)[O-], CCCCCC[CH][N+](=O)[O-] + [H], 404
- isopropyl: CC(C)CCCCC[N+](=O)[O-], CC(C)CCCC[CH][N+](=O)[O-] + [H], 405
- acetoxy: CC(=O)OCCCCC[N+](=O)[O-], CC(=O)OCCCC[CH][N+](=O)[O-] + [H], 405
- benzyl: O=[N+]([O-])CCCCCCc1ccccc1, O=[N+]([O-])[CH]CCCCCc1ccccc1 + [H], 405
- phenyl: O=[N+]([O-])CCCCCc1ccccc1, O=[N+]([O-])[CH]CCCCc1ccccc1 + [H], 406
- H: CCCCC[N+](=O)[O-], CCCC[CH][N+](=O)[O-] + [H], 403